Conformers of CC(=O)O/C=C(/O)CC(F)F, computed (gas phase, atoms numbered as in the SMILES, hydrogens last, from a machine-learned potential, ±0.1 kcal/mol)

conformer: shape, ΔE (kcal/mol)
- 1: C1-C2-O4-C5 -179°; C2-O4-C5-C6 173°; C5-C6-O7-H16 4°; C5-C6-C8-C9 -110°; C6-C8-C9-F10 66°, 0.00
- 2: C1-C2-O4-C5 179°; C2-O4-C5-C6 -179°; C5-C6-O7-H16 151°; C5-C6-C8-C9 -111°; C6-C8-C9-F10 -61°, 0.11
- 3: C1-C2-O4-C5 -179°; C2-O4-C5-C6 -173°; C5-C6-O7-H16 3°; C5-C6-C8-C9 -81°; C6-C8-C9-F10 179°, 0.98
- 4: C1-C2-O4-C5 -178°; C2-O4-C5-C6 176°; C5-C6-O7-H16 -2°; C5-C6-C8-C9 81°; C6-C8-C9-F10 -179°, 0.99
- 5: C1-C2-O4-C5 -179°; C2-O4-C5-C6 179°; C5-C6-O7-H16 146°; C5-C6-C8-C9 -113°; C6-C8-C9-F10 59°, 1.02